## Calculated bonds broken and formed (gas phase, 298.15 K, bond dissociation enthalpies in kcal/mol, machine-learned potential, ±0.5 kcal/mol)

N=C=NCB(O)O + chlorine (ClCl) → N=C=NC(Cl)B(O)O + hydrogen chloride (Cl): ΔH -27.6 kcal/mol
  broken: C-H in N=C=NCB(O)O 87.1, Cl-Cl in chlorine (ClCl) 57.8
  formed: C-Cl in N=C=NC(Cl)B(O)O 69.5, H-Cl in hydrogen chloride (Cl) 103.0